Reaction enthalpies from bond strengths, computed (gas phase, 298.15 K, bond dissociation enthalpies in kJ/mol, ±2 kJ/mol)

N#CCC1COC1=O + Cl (hydrogen chloride) → O=C1OCC1CCl + C#N (hydrogen cyanide); broken C-C in N#CCC1COC1=O 496, Cl-H in Cl (hydrogen chloride) 431; formed C-Cl in O=C1OCC1CCl 349, C-H in C#N (hydrogen cyanide) 528; ΔH 927 - 877 = 50 kJ/mol

NC(=O)C1COC1=O + Br (hydrogen bromide) → NBr + O=CC1COC1=O; broken N-C in NC(=O)C1COC1=O 433, Br-H in Br (hydrogen bromide) 365; formed N-Br in NBr 218, C-H in O=CC1COC1=O 382; ΔH 798 - 600 = 198 kJ/mol